## Conformers, calculated (gas phase, atoms numbered as in the SMILES, hydrogens last, ±0.1 kcal/mol)

### CC(C)(C)C(F)(F)CC(=O)N[C@@]12C[C@@H](Cl)[C@@H]1OCS2

{"conformer": "1", "shape": "C1-C2-C5-F6 -65°; C2-C5-C8-C9 62°; C5-C8-C9-O10 -120°; C8-C9-N11-C12 -174°; C9-N11-C12-C13 -58°", "delta_e_kcal_per_mol": 0.00}
{"conformer": "2", "shape": "C1-C2-C5-F6 61°; C2-C5-C8-C9 -64°; C5-C8-C9-O10 117°; C8-C9-N11-C12 177°; C9-N11-C12-C13 53°", "delta_e_kcal_per_mol": 0.28}
{"conformer": "3", "shape": "C1-C2-C5-F6 -58°; C2-C5-C8-C9 -61°; C5-C8-C9-O10 120°; C8-C9-N11-C12 180°; C9-N11-C12-C13 -51°", "delta_e_kcal_per_mol": 0.55}
{"conformer": "4", "shape": "C1-C2-C5-F6 54°; C2-C5-C8-C9 167°; C5-C8-C9-O10 -126°; C8-C9-N11-C12 -177°; C9-N11-C12-C13 -56°", "delta_e_kcal_per_mol": 1.14}
{"conformer": "5", "shape": "C1-C2-C5-F6 58°; C2-C5-C8-C9 -168°; C5-C8-C9-O10 128°; C8-C9-N11-C12 -178°; C9-N11-C12-C13 -53°", "delta_e_kcal_per_mol": 1.20}

### CC(C)(C)C(F)(F)CNc1ncn[nH]1

{"conformer": "1", "shape": "C1-C2-C5-F6 -62°; C2-C5-C8-N9 -177°; C5-C8-N9-C10 93°; C8-N9-C10-N11 22°", "delta_e_kcal_per_mol": 0.00}
{"conformer": "2", "shape": "C1-C2-C5-F6 -61°; C2-C5-C8-N9 -73°; C5-C8-N9-C10 121°; C8-N9-C10-N11 -11°", "delta_e_kcal_per_mol": 0.38}
{"conformer": "3", "shape": "C1-C2-C5-F6 -60°; C2-C5-C8-N9 -176°; C5-C8-N9-C10 -177°; C8-N9-C10-N11 11°", "delta_e_kcal_per_mol": 0.54}
{"conformer": "4", "shape": "C1-C2-C5-F6 -65°; C2-C5-C8-N9 60°; C5-C8-N9-C10 94°; C8-N9-C10-N11 149°", "delta_e_kcal_per_mol": 0.73}
{"conformer": "5", "shape": "C1-C2-C5-F6 -63°; C2-C5-C8-N9 -78°; C5-C8-N9-C10 168°; C8-N9-C10-N11 -15°", "delta_e_kcal_per_mol": 1.04}

### CC(C)(C)[C@@H](F)[C@@](C)(C[Si](C)(C)C)C(F)(F)c1nnc(Cl)[nH]1

{"conformer": "1", "shape": "C1-C2-C5-F6 -177°; C2-C5-C7-C8 -46°; C5-C7-C9-Si10 63°; C7-C9-Si10-C11 -45°; C5-C7-C14-F15 -163°", "delta_e_kcal_per_mol": 0.00}
{"conformer": "2", "shape": "C1-C2-C5-F6 -72°; C2-C5-C7-C8 170°; C5-C7-C9-Si10 -61°; C7-C9-Si10-C11 -38°; C5-C7-C14-F15 -76°", "delta_e_kcal_per_mol": 0.55}
{"conformer": "3", "shape": "C1-C2-C5-F6 -177°; C2-C5-C7-C8 70°; C5-C7-C9-Si10 -52°; C7-C9-Si10-C11 75°; C5-C7-C14-F15 72°", "delta_e_kcal_per_mol": 0.60}
{"conformer": "4", "shape": "C1-C2-C5-F6 -178°; C2-C5-C7-C8 -44°; C5-C7-C9-Si10 174°; C7-C9-Si10-C11 -91°; C5-C7-C14-F15 -169°", "delta_e_kcal_per_mol": 1.05}
{"conformer": "5", "shape": "C1-C2-C5-F6 68°; C2-C5-C7-C8 -45°; C5-C7-C9-Si10 59°; C7-C9-Si10-C11 -55°; C5-C7-C14-F15 78°", "delta_e_kcal_per_mol": 1.55}

### CC(C)(C)[C@@H](F)Oc1nnc(F)s1

{"conformer": "1", "shape": "C1-C2-C5-F6 60°; C2-C5-O7-C8 162°; C5-O7-C8-N9 -7°", "delta_e_kcal_per_mol": 0.00}
{"conformer": "2", "shape": "C1-C2-C5-F6 178°; C2-C5-O7-C8 166°; C5-O7-C8-N9 -137°", "delta_e_kcal_per_mol": 1.74}
{"conformer": "3", "shape": "C1-C2-C5-F6 60°; C2-C5-O7-C8 165°; C5-O7-C8-N9 -113°", "delta_e_kcal_per_mol": 1.90}

### CC(C)(C)[C@@](N)(C[C@@H]1CC[C@H]2CCC[C@H]2NC1)[C@@]1(CCO)C[C@H]1F

{"conformer": "1", "shape": "C1-C2-C5-N6 74°; C2-C5-N6-H34 67°; C2-C5-C7-C8 -175°; C5-C7-C8-C9 -156°; C2-C5-C18-C19 -58°", "delta_e_kcal_per_mol": 0.00}
{"conformer": "2", "shape": "C1-C2-C5-N6 73°; C2-C5-N6-H34 -53°; C2-C5-C7-C8 -166°; C5-C7-C8-C9 -139°; C2-C5-C18-C19 -74°", "delta_e_kcal_per_mol": 0.12}
{"conformer": "3", "shape": "C1-C2-C5-N6 -50°; C2-C5-N6-H34 69°; C2-C5-C7-C8 -135°; C5-C7-C8-C9 -66°; C2-C5-C18-C19 82°", "delta_e_kcal_per_mol": 2.25}
{"conformer": "4", "shape": "C1-C2-C5-N6 42°; C2-C5-N6-H34 -37°; C2-C5-C7-C8 -161°; C5-C7-C8-C9 -136°; C2-C5-C18-C19 65°; hydrogen bond O21-H···N6 2.05 Å", "delta_e_kcal_per_mol": 3.00}
{"conformer": "5", "shape": "C1-C2-C5-N6 53°; C2-C5-N6-H34 -74°; C2-C5-C7-C8 179°; C5-C7-C8-C9 -149°; C2-C5-C18-C19 -79°", "delta_e_kcal_per_mol": 5.66}

### CC(C)(C)[C@@](N)(F)c1nnc[nH]1

{"conformer": "1", "shape": "C1-C2-C5-N6 179°; C2-C5-N6-H22 -173°; C2-C5-C8-N9 79°", "delta_e_kcal_per_mol": 0.00}
{"conformer": "2", "shape": "C1-C2-C5-N6 180°; C2-C5-N6-H22 -113°; C2-C5-C8-N9 85°", "delta_e_kcal_per_mol": 0.69}
{"conformer": "3", "shape": "C1-C2-C5-N6 68°; C2-C5-N6-H22 171°; C2-C5-C8-N9 -79°", "delta_e_kcal_per_mol": 1.04}
{"conformer": "4", "shape": "C1-C2-C5-N6 177°; C2-C5-N6-H22 -59°; C2-C5-C8-N9 82°", "delta_e_kcal_per_mol": 2.08}